Geometry, computed (gas phase, Å, at the energy minimum)

CC(=O)C[C@H]1C=C(c2ccco2)C1, C11H12O2:

25
C11H12O2
C 3.44 -0.29 2.79
C 2.29 0.47 2.19
O 1.59 1.20 2.86
C 2.05 0.27 0.71
C 0.86 1.06 0.19
C 0.42 0.73 -1.22
C -0.79 0.28 -0.84
C -1.94 -0.25 -1.51
C -3.16 -0.66 -1.05
C -3.90 -1.08 -2.19
C -3.09 -0.89 -3.26
O -1.89 -0.38 -2.87
C -0.54 0.53 0.63
H 4.37 -0.02 2.29
H 3.30 -1.36 2.64
H 3.52 -0.08 3.85
H 1.90 -0.80 0.53
H 2.96 0.54 0.18
H 1.00 2.12 0.40
H 0.90 0.84 -2.18
H -3.47 -0.66 -0.02
H -4.91 -1.46 -2.22
H -3.21 -1.05 -4.31
H -0.51 -0.36 1.27
H -1.18 1.28 1.10

Rotational constants (GHz): 2.773, 0.311, 0.298

CC(=O)NC1=C[C@H](C2CC2)C1, C9H13NO:

24
C9H13NO
C 1.48 3.95 0.01
C 1.41 2.44 -0.07
O 2.23 1.77 -0.65
N 0.34 1.88 0.59
C 0.12 0.51 0.66
C 0.76 -0.59 0.22
C -0.27 -1.52 0.86
C -1.06 -2.41 -0.05
C -1.39 -1.97 -1.45
C -0.40 -3.08 -1.22
C -1.00 -0.22 1.34
H 0.53 4.41 0.27
H 1.83 4.33 -0.95
H 2.22 4.22 0.77
H -0.32 2.48 1.04
H 1.66 -0.74 -0.34
H 0.13 -2.10 1.69
H -1.83 -2.99 0.45
H -1.00 -1.01 -1.77
H -2.36 -2.23 -1.85
H -0.70 -4.09 -1.48
H 0.64 -2.85 -1.40
H -1.98 -0.09 0.90
H -1.06 -0.10 2.43

Rotational constants (GHz): 2.685, 0.549, 0.506

CC(=O)NC1=C[C@H](CC#N)C1, C8H10N2O:

21
C8H10N2O
C 0.72 3.84 0.45
C 1.00 2.36 0.44
O 2.11 1.89 0.46
N -0.12 1.56 0.37
C -0.06 0.18 0.30
C 0.91 -0.75 0.29
C -0.08 -1.89 0.22
C -0.02 -2.75 -1.04
C -1.18 -3.64 -1.14
N -2.12 -4.32 -1.18
C -1.21 -0.80 0.23
H -0.28 4.08 0.83
H 0.81 4.22 -0.56
H 1.47 4.32 1.07
H -1.03 1.99 0.36
H 1.98 -0.70 0.34
H -0.11 -2.53 1.11
H -0.00 -2.10 -1.92
H 0.88 -3.35 -1.05
H -1.86 -0.83 1.10
H -1.81 -0.77 -0.68

Rotational constants (GHz): 4.104, 0.438, 0.411